## Conformers, calculated (gas phase, atoms numbered as in the SMILES, hydrogens last, ±0.004 eV)

### COC(=O)[C@H]1CCN(CO)C(=O)C1

conformer: shape | ΔE (eV)
- 1: C1-O2-C3-O4 1°; O2-C3-C5-C6 81°; C7-N8-C9-O10 -90°; N8-C9-O10-H24 -70°; hydrogen bond O10-H···O12 2.26 Å | 0.000
- 2: C1-O2-C3-O4 1°; O2-C3-C5-C6 99°; C7-N8-C9-O10 -90°; N8-C9-O10-H24 -70°; hydrogen bond O10-H···O12 2.26 Å | 0.002
- 3: C1-O2-C3-O4 1°; O2-C3-C5-C6 83°; C7-N8-C9-O10 103°; N8-C9-O10-H24 68°; hydrogen bond O10-H···O12 2.25 Å | 0.025
- 4: C1-O2-C3-O4 0°; O2-C3-C5-C6 -169°; C7-N8-C9-O10 -104°; N8-C9-O10-H24 -68°; hydrogen bond O10-H···O12 2.21 Å | 0.027
- 5: C1-O2-C3-O4 1°; O2-C3-C5-C6 -125°; C7-N8-C9-O10 -90°; N8-C9-O10-H24 -70°; hydrogen bond O10-H···O12 2.26 Å | 0.039

### C=C(/C=C/C#CC)S(C)(=O)=O

- 1: C1-C2-C3-C4 170°; C1-C2-S8-C9 112° | 0.000
- 2: C1-C2-C3-C4 -38°; C1-C2-S8-C9 112° | 0.034
- 3: C1-C2-C3-C4 -21°; C1-C2-S8-C9 -106° | 0.098

### OB(O)/C=N/CC(F)(F)F

- 1: H11-O1-B2-O3 180°; O1-B2-O3-H12 0°; O1-B2-C4-N5 1°; C4-N5-C6-C7 127°; N5-C6-C7-F8 180° | 0.000
- 2: H11-O1-B2-O3 1°; O1-B2-O3-H12 -179°; O1-B2-C4-N5 7°; C4-N5-C6-C7 -124°; N5-C6-C7-F8 61° | 0.270
- 3: H11-O1-B2-O3 -1°; O1-B2-O3-H12 0°; O1-B2-C4-N5 -2°; C4-N5-C6-C7 125°; N5-C6-C7-F8 180° | 0.328